**Conformers (computed, gas phase, atoms numbered as in the SMILES, hydrogens last, ±0.004 eV)**

COc1ccc([C@@H](O)/C=C\Cl)cc1:

| conformer | shape | energy above the lowest (eV) |
| --- | --- | --- |
| 1 | C1-O2-C3-C4 1°; C5-C6-C7-O8 141°; C6-C7-O8-H20 -54°; C6-C7-C9-C10 96° | 0.000 |
| 2 | C1-O2-C3-C4 179°; C5-C6-C7-O8 144°; C6-C7-O8-H20 -55°; C6-C7-C9-C10 97° | 0.005 |
| 3 | C1-O2-C3-C4 0°; C5-C6-C7-O8 -32°; C6-C7-O8-H20 -55°; C6-C7-C9-C10 99° | 0.005 |
| 4 | C1-O2-C3-C4 -180°; C5-C6-C7-O8 160°; C6-C7-O8-H20 177°; C6-C7-C9-C10 117° | 0.010 |
| 5 | C1-O2-C3-C4 -1°; C5-C6-C7-O8 157°; C6-C7-O8-H20 178°; C6-C7-C9-C10 116° | 0.015 |

COc1ccc([C@@H](O)/C=C/N(C)C)cc1:

| conformer | shape | energy above the lowest (eV) |
| --- | --- | --- |
| 1 | C1-O2-C3-C4 180°; C5-C6-C7-O8 172°; C6-C7-O8-H22 165°; C6-C7-C9-C10 122°; C9-C10-N11-C12 -9° | 0.000 |
| 2 | C1-O2-C3-C4 -1°; C5-C6-C7-O8 -15°; C6-C7-O8-H22 165°; C6-C7-C9-C10 128°; C9-C10-N11-C12 8° | 0.003 |
| 3 | C1-O2-C3-C4 0°; C5-C6-C7-O8 158°; C6-C7-O8-H22 164°; C6-C7-C9-C10 123°; C9-C10-N11-C12 -9° | 0.013 |
| 4 | C1-O2-C3-C4 179°; C5-C6-C7-O8 -22°; C6-C7-O8-H22 164°; C6-C7-C9-C10 131°; C9-C10-N11-C12 147° | 0.016 |
| 5 | C1-O2-C3-C4 180°; C5-C6-C7-O8 163°; C6-C7-O8-H22 92°; C6-C7-C9-C10 -18°; C9-C10-N11-C12 -8° | 0.029 |

COc1ccc([C@@H](O)/C=C\N(C)C)cc1:

| conformer | shape | energy above the lowest (eV) |
| --- | --- | --- |
| 1 | C1-O2-C3-C4 -180°; C5-C6-C7-O8 -178°; C6-C7-O8-H22 93°; C6-C7-C9-C10 -96°; C9-C10-N11-C12 92° | 0.000 |
| 2 | C1-O2-C3-C4 -179°; C5-C6-C7-O8 -178°; C6-C7-O8-H22 95°; C6-C7-C9-C10 163°; C9-C10-N11-C12 -12° | 0.017 |
| 3 | C1-O2-C3-C4 -1°; C5-C6-C7-O8 149°; C6-C7-O8-H22 148°; C6-C7-C9-C10 -150°; C9-C10-N11-C12 151° | 0.023 |
| 4 | C1-O2-C3-C4 0°; C5-C6-C7-O8 133°; C6-C7-O8-H22 -47°; C6-C7-C9-C10 136°; C9-C10-N11-C12 -168° | 0.064 |

COc1ccc([C@@H](O)/C=C\N)cc1:

| conformer | shape | energy above the lowest (eV) |
| --- | --- | --- |
| 1 | C1-O2-C3-C4 1°; C5-C6-C7-O8 109°; C6-C7-O8-H20 -41°; C6-C7-C9-C10 -95°; C9-C10-N11-H23 -154°; hydrogen bond N11-H···O8 2.06 Å | 0.000 |
| 2 | C1-O2-C3-C4 179°; C5-C6-C7-O8 108°; C6-C7-O8-H20 -41°; C6-C7-C9-C10 -95°; C9-C10-N11-H23 -23°; hydrogen bond N11-H···O8 2.06 Å | 0.006 |
| 3 | C1-O2-C3-C4 178°; C5-C6-C7-O8 116°; C6-C7-O8-H20 -51°; C6-C7-C9-C10 -171°; C9-C10-N11-H23 27°; hydrogen bond N11-H···O8 2.12 Å | 0.024 |
| 4 | C1-O2-C3-C4 0°; C5-C6-C7-O8 113°; C6-C7-O8-H20 -50°; C6-C7-C9-C10 56°; C9-C10-N11-H23 -27° | 0.052 |
| 5 | C1-O2-C3-C4 0°; C5-C6-C7-O8 -66°; C6-C7-O8-H20 -50°; C6-C7-C9-C10 55°; C9-C10-N11-H23 -27° | 0.060 |

COc1ccc([C@@H](O)/C=C/[N+](=O)[O-])cc1:

| conformer | shape | energy above the lowest (eV) |
| --- | --- | --- |
| 1 | C1-O2-C3-C4 0°; C5-C6-C7-O8 118°; C6-C7-O8-H22 -44°; C6-C7-C9-C10 -119°; C9-C10-N11-O12 2° | 0.000 |
| 2 | C1-O2-C3-C4 1°; C5-C6-C7-O8 122°; C6-C7-O8-H22 -45°; C6-C7-C9-C10 -121°; C9-C10-N11-O12 -180° | 0.000 |
| 3 | C1-O2-C3-C4 1°; C5-C6-C7-O8 130°; C6-C7-O8-H22 -48°; C6-C7-C9-C10 -119°; C9-C10-N11-O12 0° | 0.003 |
| 4 | C1-O2-C3-C4 0°; C5-C6-C7-O8 -53°; C6-C7-O8-H22 -48°; C6-C7-C9-C10 -120°; C9-C10-N11-O12 0° | 0.005 |

COc1ccc(/C=C/[C@@H](C)O)cc1:

| conformer | shape | energy above the lowest (eV) |
| --- | --- | --- |
| 1 | C1-O2-C3-C4 -1°; C5-C6-C7-C8 179°; C7-C8-C9-C10 121°; C8-C9-O11-H25 53° | 0.000 |
| 2 | C1-O2-C3-C4 -179°; C5-C6-C7-C8 174°; C7-C8-C9-C10 124°; C8-C9-O11-H25 52° | 0.008 |
| 3 | C1-O2-C3-C4 0°; C5-C6-C7-C8 169°; C7-C8-C9-C10 -131°; C8-C9-O11-H25 -66° | 0.047 |
| 4 | C1-O2-C3-C4 1°; C5-C6-C7-C8 -14°; C7-C8-C9-C10 -131°; C8-C9-O11-H25 -64° | 0.056 |
| 5 | C1-O2-C3-C4 -180°; C5-C6-C7-C8 4°; C7-C8-C9-C10 -121°; C8-C9-O11-H25 180° | 0.063 |